Reaction enthalpies from bond strengths, computed (gas phase, 298.15 K, bond dissociation enthalpies in kJ/mol, ±2 kJ/mol)

O=C(NCC(F)(F)F)OCCl + Cl (hydrogen chloride) → O=C(NCC(F)(F)F)OC(Cl)Cl + [H][H] (hydrogen); broken C-H in O=C(NCC(F)(F)F)OCCl 413.5, Cl-H in Cl (hydrogen chloride) 431.1; formed C-Cl in O=C(NCC(F)(F)F)OC(Cl)Cl 330.2, H-H in [H][H] (hydrogen) 435.4; ΔH 844.6 - 765.6 = 79.0 kJ/mol